**Electron affinities of radicals (calculated, isolated molecules, 298.15 K, from a machine-learned potential, ±0.019 eV)**

radical: anion; electron affinity (eV)
N#C[C]1CCC1=O: N#C[C-]1CCC1=O; 2.823
N#CC1C[CH]C1=O: N#CC1C[CH-]C1=O; 2.544